# Heats of reaction (calculated, gas phase, 298.15 K, from a machine-learned potential, ±3 kJ/mol)

| reaction | ΔH (kJ/mol) | ΔG (kJ/mol) | log10 K |
| --- | --- | --- | --- |
| CC(C)(CN)C(=O)OCCl + Cl ⇌ COC(=O)C(C)(C)CN + ClCl | 120 | 117 | -20.5 |
| CC(C)(CN)C(=O)O + CO ⇌ COC(=O)C(C)(C)CN + O | -18 | -15 | 2.6 |
| COC(=O)C(C)(C)C(N)Cl + Cl ⇌ COC(=O)C(C)(C)CN + ClCl | 145 | 140 | -24.5 |
| CC(C)CN + COC(C)=O ⇌ COC(=O)C(C)(C)CN + C | -21 | -6 | 1.1 |
| CO + COC(=O)C(C)(C)C ⇌ COC(=O)C(C)(C)CO + C | -33 | -23 | 4.0 |
| COC(=O)C(C)(C)C=O + [H][H] ⇌ COC(=O)C(C)(C)CO | -86 | -47 | 8.2 |
| CC(C)(CO)C(=O)O + CO ⇌ COC(=O)C(C)(C)CO + O | -21 | -16 | 2.8 |
| CC(C)(CO)C(=O)OCCl + Cl ⇌ COC(=O)C(C)(C)CO + ClCl | 118 | 115 | -20.2 |
| COC(=O)C=C(C)C + O ⇌ COC(=O)CC(C)(C)O | -52 | 0 | -0.0 |
| CC(C)(O)CC(=O)OCCl + Cl ⇌ COC(=O)CC(C)(C)O + ClCl | 110 | 108 | -19.0 |
| CC(C)(C)O + COC(C)=O ⇌ COC(=O)CC(C)(C)O + C | -18 | -4 | 0.7 |
| COC(=O)CC(C)(O)CCl + Cl ⇌ COC(=O)CC(C)(C)O + ClCl | 121 | 118 | -20.7 |